Reaction enthalpies from bond strengths (calculated, isolated molecules, 298.15 K, bond dissociation enthalpies in kcal/mol, machine-learned potential, ±0.5 kcal/mol):

CC(C)CC(C)C=O + water (O) → CC(C)CC(C)C(=O)O + hydrogen ([H][H]); broken C-H in CC(C)CC(C)C=O 88.9, O-H in water (O) 118.6; formed C-O in CC(C)CC(C)C(=O)O 108.9, H-H in hydrogen ([H][H]) 104.1; ΔH 207.5 - 213.0 = -5.5 kcal/mol

O=C(CCO)C(=O)Cc1ccco1 + hydrogen peroxide (OO) → O=C(CO)C(=O)CCO + 2-hydroxyfuran (Oc1ccco1); broken C-C in O=C(CCO)C(=O)Cc1ccco1 103.7, O-O in hydrogen peroxide (OO) 50.1; formed C-O in O=C(CO)C(=O)CCO 87.2, C-O in 2-hydroxyfuran (Oc1ccco1) 118.0; ΔH 153.8 - 205.2 = -51.4 kcal/mol

CC(C)C1CC1N(C)C + hydrogen chloride (Cl) → CC(CCl)C1CC1N(C)C + hydrogen ([H][H]); broken C-H in CC(C)C1CC1N(C)C 101.8, Cl-H in hydrogen chloride (Cl) 103.0; formed C-Cl in CC(CCl)C1CC1N(C)C 85.7, H-H in hydrogen ([H][H]) 104.1; ΔH 204.8 - 189.8 = 15.0 kcal/mol

OB(O)c1nnsn1 + methane (C) → CB(O)O + c1nnsn1; broken B-C in OB(O)c1nnsn1 118.1, C-H in methane (C) 104.7; formed B-C in CB(O)O 105.3, C-H in c1nnsn1 116.8; ΔH 222.8 - 222.1 = 0.7 kcal/mol

CCC1CC(Cc2ccccc2)CCC1=O + hydrogen sulfide (S) → thiophenol (Sc1ccccc1) + CCC1CC(C)CCC1=O; broken C-C in CCC1CC(Cc2ccccc2)CCC1=O 103.6, S-H in hydrogen sulfide (S) 90.9; formed C-S in thiophenol (Sc1ccccc1) 87.6, C-H in CCC1CC(C)CCC1=O 102.0; ΔH 194.5 - 189.6 = 4.9 kcal/mol

CN(C)CNC(=O)NCCl + water (O) → CN(C)CNO + O=CNCCl; broken N-C in CN(C)CNC(=O)NCCl 98.5, O-H in water (O) 118.6; formed N-O in CN(C)CNO 62.2, C-H in O=CNCCl 94.2; ΔH 217.1 - 156.4 = 60.7 kcal/mol

C#CC1CCC1C(N)=O + chlorine (ClCl) → C#CC1CC(Cl)C1C(N)=O + hydrogen chloride (Cl); broken C-H in C#CC1CCC1C(N)=O 101.4, Cl-Cl in chlorine (ClCl) 57.8; formed C-Cl in C#CC1CC(Cl)C1C(N)=O 87.5, H-Cl in hydrogen chloride (Cl) 103.0; ΔH 159.2 - 190.5 = -31.3 kcal/mol